## Enthalpies of homolysis (calculated, isolated molecules, 298.15 K, machine-learned potential, ±2 kJ/mol)

### CSCS(=O)(=O)NCS(C)(=O)=O

bond  radicals formed                                     enthalpy of homolysis (kJ/mol)
C-S   [CH2]NS(=O)(=O)CSC + C[S](=O)=O                     279
C-S   [CH2]SC + CS(=O)(=O)CN[S](=O)=O                     290
C-S   CSCS(=O)(=O)NC[S](=O)=O + [CH3] (methyl radical)    305
N-S   CSC[S](=O)=O + CS(=O)(=O)C[NH]                      316
C-S   C[S] + [CH2]S(=O)(=O)NCS(C)(=O)=O                   318
C-S   [CH3] (methyl radical) + CS(=O)(=O)CNS(=O)(=O)C[S]  319
C-N   CSCS([NH])(=O)=O + [CH2]S(C)(=O)=O                  394
C-H   CS[CH]S(=O)(=O)NCS(C)(=O)=O + [H] (hydrogen atom)   396
C-H   CSCS(=O)(=O)N[CH]S(C)(=O)=O + [H] (hydrogen atom)   399
C-H   [CH2]SCS(=O)(=O)NCS(C)(=O)=O + [H] (hydrogen atom)  401
N-H   CSCS(=O)(=O)[N]CS(C)(=O)=O + [H] (hydrogen atom)    434
C-H   [CH2]S(=O)(=O)CNS(=O)(=O)CSC + [H] (hydrogen atom)  438

### CSCS(=O)(=O)NCc1ccccc1

bond  radicals formed                                    enthalpy of homolysis (kJ/mol)
C-S   [CH2]SC + O=[S](=O)NCc1ccccc1                      280
C-S   [CH3] (methyl radical) + O=S(=O)(C[S])NCc1ccccc1   311
C-S   C[S] + [CH2]S(=O)(=O)NCc1ccccc1                    316
N-S   CSC[S](=O)=O + [NH]Cc1ccccc1                       316
C-N   CSCS([NH])(=O)=O + [CH2]c1ccccc1 (benzyl radical)  333
C-H   CSCS(=O)(=O)N[CH]c1ccccc1 + [H] (hydrogen atom)    349
C-H   CS[CH]S(=O)(=O)NCc1ccccc1 + [H] (hydrogen atom)    386
C-H   [CH2]SCS(=O)(=O)NCc1ccccc1 + [H] (hydrogen atom)   398
C-C   [CH2]NS(=O)(=O)CSC + [c]1ccccc1 (phenyl radical)   409
N-H   CSCS(=O)(=O)[N]Cc1ccccc1 + [H] (hydrogen atom)     428
C-H   CSCS(=O)(=O)NCc1c[c]ccc1 + [H] (hydrogen atom)     472
C-H   CSCS(=O)(=O)NCc1[c]cccc1 + [H] (hydrogen atom)     472
C-H   CSCS(=O)(=O)NCc1cc[c]cc1 + [H] (hydrogen atom)     473